**Reaction energies (calculated, isolated molecules, 298.15 K, from a machine-learned potential, ±0.02 eV)**

reaction: ΔH (eV) | ΔG (eV)
CC(C)(Cl)CF + ClCl ⇌ CC(Cl)(CF)CCl + Cl: -1.143 | -1.118
CC(C)(Cl)CN ⇌ CC(C)=CN + Cl: 0.595 | 0.077
CC(C)(Cl)CS + O ⇌ CC(C)(O)CS + Cl: 0.130 | 0.158
CC(C)(Cl)CS(C)(=O)=O + O ⇌ CC(C)(O)CS(C)(=O)=O + Cl: 0.031 | 0.066
CC(C)(Cl)Cc1ccccc1 + ClCl ⇌ CC(C)(Cl)C(Cl)c1ccccc1 + Cl: -1.194 | -1.157
CC(C)(F)CBr + N ⇌ CC(C)(F)CN + Br: 0.178 | 0.202
CC(C)(F)CC(=O)O + ClCl ⇌ CC(C)(F)C(Cl)C(=O)O + Cl: -1.013 | -0.994
CC(C)(F)CC(F)(F)F + C ⇌ CC + CC(F)CC(F)(F)F: 0.298 | 0.234